A distorted molecule: computed positions (Å) and forces (meV/Å, ±9); atoms in the order of the SMILES, hydrogens last

# FC(F)(F)OCSCCc1ccccc1

Energy above the relaxed shape: 610 meV

atom x y z Fx Fy Fz
F1 -3.321 -1.207 2.532 323 -262 -179
C2 -2.652 -1.024 1.368 -3902 -2130 1363
F3 -1.580 -1.738 1.415 1505 -894 -338
F4 -3.492 -1.571 0.408 1098 417 377
O5 -2.502 0.238 1.254 1198 2748 -1815
C6 -1.864 0.591 -0.030 -1336 1494 63
S7 -1.263 2.277 0.014 90 -474 278
C8 0.147 2.046 1.134 488 2182 463
C9 1.494 1.730 0.446 -649 2675 -1271
C10 1.463 0.482 -0.325 268 -1475 1230
C11 1.231 0.432 -1.670 6 -17 -1569
C12 1.147 -0.822 -2.343 -281 2577 -982
C13 1.251 -1.961 -1.641 -39 -1925 -191
C14 1.465 -1.934 -0.273 229 -1352 784
C15 1.586 -0.743 0.394 -119 648 -67
H16 -1.087 -0.085 -0.236 975 -889 -162
H17 -2.608 0.581 -0.838 91 -198 431
H18 -0.115 1.274 1.837 -155 -226 396
H19 0.234 3.062 1.708 -126 -1905 -922
H20 1.730 2.602 -0.262 -347 -1121 927
H21 2.250 1.772 1.201 586 -324 503
H22 1.139 1.376 -2.238 23 -667 345
H23 0.984 -0.831 -3.427 66 -22 512
H24 1.166 -2.914 -2.168 63 256 306
H25 1.556 -2.902 0.252 -75 779 -196
H26 1.741 -0.738 1.473 18 106 -285